A relaxed molecule: calculated positions (Å); atoms in the order of the SMILES, hydrogens last

C=C[C@H](OC(=O)CSC)C(N)=O

Bonds of each atom but hydrogen, with their lengths:
C1: C2 1.330, H13 1.079, H14 1.080
C2: C1 1.330, C3 1.497, H15 1.082
C3: C2 1.497, O4 1.430, C10 1.530, H16 1.090
O4: C3 1.430, C5 1.348
C5: O4 1.348, O6 1.203, C7 1.502
O6: C5 1.203
C7: C5 1.502, S8 1.810, H17 1.087, H18 1.087
S8: C7 1.810, C9 1.803
C9: S8 1.803, H19 1.087, H20 1.087, H21 1.087
C10: C3 1.530, N11 1.350, O12 1.215
N11: C10 1.350, H22 1.004, H23 1.006
O12: C10 1.215

Angles: C1–C2–C3 125°, C2–C3–O4 109°, C2–C3–C10 109°, O4–C3–C10 112°, C3–O4–C5 116°, O4–C5–O6 125°, O4–C5–C7 111°, O6–C5–C7 125°, C5–C7–S8 109°, C7–S8–C9 100°, C3–C10–N11 116°, C3–C10–O12 119°, N11–C10–O12 124°

23
C=C[C@H](OC(=O)CSC)C(N)=O
C 0.953 -3.287 0.357
C 1.481 -2.414 -0.496
C 1.241 -0.937 -0.469
O 0.288 -0.629 0.551
C 0.356 0.613 1.070
O 1.206 1.420 0.801
C -0.822 0.878 1.963
S -2.248 1.330 0.944
C -1.666 2.910 0.299
C 0.768 -0.475 -1.849
N -0.495 -0.005 -1.921
O 1.525 -0.560 -2.796
H 1.177 -4.339 0.269
H 0.293 -2.974 1.152
H 2.135 -2.734 -1.297
H 2.168 -0.399 -0.273
H -1.109 -0.020 2.504
H -0.585 1.682 2.655
H -1.500 3.614 1.111
H -2.456 3.285 -0.346
H -0.753 2.786 -0.278
H -0.840 0.258 -2.826
H -1.115 -0.001 -1.129